Calculated bond strengths of CC(=O)CC1C=CNC=C1 (isolated molecules, 298.15 K, ±2 kJ/mol)

{"bond": "C-C", "radicals_formed": "[CH2]C(C)=O + [CH]1C=CNC=C1", "bond_dissociation_enthalpy_kj_per_mol": 236.0}
{"bond": "C-H", "radicals_formed": "CC(=O)C[C]1C=CNC=C1 + [H] (hydrogen atom)", "bond_dissociation_enthalpy_kj_per_mol": 299.1}
{"bond": "N-H", "radicals_formed": "CC(=O)CC1C=C[N]C=C1 + [H] (hydrogen atom)", "bond_dissociation_enthalpy_kj_per_mol": 340.6}
{"bond": "C-C", "radicals_formed": "[CH3] (methyl radical) + O=[C]CC1C=CNC=C1", "bond_dissociation_enthalpy_kj_per_mol": 350.9}
{"bond": "C-C", "radicals_formed": "C[C]=O (acetyl radical) + [CH2]C1C=CNC=C1", "bond_dissociation_enthalpy_kj_per_mol": 354.7}
{"bond": "C-H", "radicals_formed": "CC(=O)[CH]C1C=CNC=C1 + [H] (hydrogen atom)", "bond_dissociation_enthalpy_kj_per_mol": 386.4}
{"bond": "C-H", "radicals_formed": "[CH2]C(=O)CC1C=CNC=C1 + [H] (hydrogen atom)", "bond_dissociation_enthalpy_kj_per_mol": 403.3}
{"bond": "C-H", "radicals_formed": "CC(=O)CC1C=[C]NC=C1 + [H] (hydrogen atom)", "bond_dissociation_enthalpy_kj_per_mol": 466.2}
{"bond": "C-H", "radicals_formed": "CC(=O)CC1[C]=CNC=C1 + [H] (hydrogen atom)", "bond_dissociation_enthalpy_kj_per_mol": 472.8}